# Conformers (calculated, isolated molecules, atoms numbered as in the SMILES, hydrogens last, ±0.1 kcal/mol)

## CC(C)(C)c1cccc(NCO)c1

conformer: shape, energy above the lowest (kcal/mol)
- 1: C1-C2-C5-C6 178°; C8-C9-N10-C11 -23°; C9-N10-C11-O12 -66°; N10-C11-O12-H29 61°, 0.00
- 2: C1-C2-C5-C6 0°; C8-C9-N10-C11 158°; C9-N10-C11-O12 -64°; N10-C11-O12-H29 60°, 0.00
- 3: C1-C2-C5-C6 -119°; C8-C9-N10-C11 156°; C9-N10-C11-O12 83°; N10-C11-O12-H29 46°, 0.23
- 4: C1-C2-C5-C6 179°; C8-C9-N10-C11 -25°; C9-N10-C11-O12 83°; N10-C11-O12-H29 45°, 0.49
- 5: C1-C2-C5-C6 -60°; C8-C9-N10-C11 -19°; C9-N10-C11-O12 179°; N10-C11-O12-H29 -60°, 2.36

## NS(=O)(=O)c1ccccc1C(=O)Cl

- 1: H14-N1-S2-O3 -53°; N1-S2-C5-C6 109°; C9-C10-C11-O12 -132°; hydrogen bond N1-H···O12 2.10 Å, 0.00
- 2: H14-N1-S2-O3 26°; N1-S2-C5-C6 -108°; C9-C10-C11-O12 138°; hydrogen bond N1-H···O12 2.20 Å, 0.71
- 3: H14-N1-S2-O3 -44°; N1-S2-C5-C6 -95°; C9-C10-C11-O12 -61°, 2.52
- 4: H14-N1-S2-O3 -117°; N1-S2-C5-C6 -36°; C9-C10-C11-O12 61°, 5.39